Distorted molecules: calculated positions (bohr) and forces (hartree/bohr, ±0.00018); atoms in the order of the SMILES, hydrogens last

CN(C)/C=C\C(=O)OCc1ccco1:

Energy above the relaxed shape: 0.0185 hartree

27
positions, forces
C 6.693 -3.235 2.872 0.0553 -0.0129 -0.0091
N 4.381 -2.091 2.292 -0.0090 0.0214 -0.0387
C 4.214 -0.721 -0.157 -0.0120 -0.0089 0.0291
C 2.429 -2.317 3.837 -0.0317 0.0140 0.0380
C -0.101 -1.729 3.579 0.0358 -0.0059 -0.0342
C -1.450 -1.513 1.142 0.0168 -0.0104 0.0625
O -0.764 -2.405 -0.812 0.0015 -0.0036 -0.0354
O -3.692 -0.479 1.631 -0.0292 0.0080 -0.0257
C -5.299 -0.338 -0.617 0.0071 0.0219 0.0043
C -4.583 1.904 -2.215 -0.0240 -0.0080 0.0200
C -3.061 2.247 -4.212 0.0125 -0.0059 -0.0059
C -3.150 4.834 -4.845 -0.0198 0.0061 0.0260
C -4.780 5.881 -3.118 0.0200 0.0211 -0.0405
O -5.702 4.198 -1.598 -0.0086 -0.0451 0.0303
H 8.345 -1.871 2.640 -0.0209 -0.0141 0.0037
H 7.143 -4.872 1.602 -0.0051 0.0120 0.0071
H 6.770 -4.004 4.784 -0.0050 0.0049 -0.0004
H 2.853 0.810 0.008 -0.0006 -0.0014 0.0026
H 3.605 -1.948 -1.634 -0.0036 -0.0083 -0.0115
H 6.014 0.062 -0.558 0.0189 0.0055 -0.0028
H 3.015 -2.688 5.812 -0.0031 -0.0044 -0.0127
H -1.159 -1.606 5.247 -0.0136 0.0013 0.0180
H -5.122 -2.056 -1.679 0.0030 -0.0068 -0.0049
H -7.224 -0.149 0.063 0.0012 0.0018 0.0028
H -1.890 0.836 -5.050 0.0019 -0.0063 -0.0028
H -2.174 5.783 -6.261 0.0133 0.0129 -0.0202
H -5.514 7.735 -2.900 -0.0010 0.0113 0.0002

NCC(=O)C[C@H](O)S:

Energy above the relaxed shape: 0.0324 hartree

17
positions, forces
N -3.464 4.280 0.966 -0.0078 0.0289 0.0144
C -2.856 1.766 1.424 0.0648 -0.0337 -0.0033
C 0.014 1.019 0.660 -0.0026 0.0552 0.0179
O 1.390 2.710 -0.201 -0.0135 -0.0322 0.0049
C 0.945 -1.556 1.337 0.0127 -0.0199 -0.0102
C 2.339 -2.782 -0.979 -0.0429 -0.0326 0.0192
O 4.375 -1.514 -1.792 0.0190 0.0642 -0.0070
S -0.272 -2.989 -3.421 0.0177 -0.0072 -0.0018
H -2.404 5.601 2.033 -0.0154 -0.0290 -0.0255
H -3.256 4.509 -0.877 0.0042 0.0209 -0.0167
H -2.982 1.399 3.392 -0.0025 -0.0114 0.0197
H -3.779 0.247 0.403 -0.0228 0.0082 -0.0036
H -0.677 -2.748 1.941 0.0138 0.0052 -0.0023
H 2.442 -1.508 2.796 -0.0129 0.0062 -0.0009
H 2.865 -4.829 -0.434 -0.0045 0.0347 -0.0124
H 4.060 0.453 -1.814 -0.0001 -0.0604 0.0044
H 1.306 -3.911 -5.210 -0.0073 0.0032 0.0034

Fc1ccc([SiH2]OCC2CCC2)cc1:

Energy above the relaxed shape: 0.0210 hartree

29
positions, forces
F 2.115 -1.824 -10.195 -0.0002 0.0018 -0.0201
C 2.426 -1.848 -7.726 -0.0605 -0.0364 0.0178
C 4.425 -0.777 -6.658 0.0538 0.0306 0.0319
C 4.701 -0.819 -3.978 -0.0016 -0.0007 -0.0336
C 2.901 -2.001 -2.532 0.0216 0.0155 0.0596
Si 3.131 -1.955 1.074 0.0080 -0.0193 -0.0128
O 0.754 -0.550 2.465 0.0085 -0.0115 -0.0067
C 0.300 1.988 1.912 0.0056 0.0297 -0.0106
C -2.055 2.801 3.184 -0.0399 0.0102 0.0278
C -2.488 2.185 6.099 0.0089 -0.0118 -0.0154
C -5.349 1.585 5.499 0.0399 0.0161 -0.0116
C -4.529 1.307 2.718 -0.0163 -0.0223 -0.0257
C 0.856 -3.091 -3.607 -0.0532 -0.0246 -0.0450
C 0.516 -3.061 -6.240 0.0141 0.0074 -0.0090
H 5.840 0.195 -7.807 -0.0056 -0.0051 0.0028
H 6.328 0.049 -3.131 0.0036 0.0031 0.0016
H 3.106 -4.615 2.054 -0.0013 0.0093 -0.0023
H 5.599 -0.772 1.659 -0.0021 0.0026 0.0014
H 1.872 3.213 2.619 -0.0064 -0.0098 -0.0068
H 0.059 2.369 -0.168 0.0064 -0.0079 0.0145
H -2.446 4.827 2.871 0.0063 -0.0068 -0.0009
H -1.398 0.412 6.481 -0.0113 0.0159 0.0030
H -2.017 3.697 7.427 -0.0015 -0.0057 0.0001
H -6.201 0.059 6.473 -0.0073 -0.0163 0.0064
H -6.466 3.255 5.708 -0.0081 0.0108 0.0037
H -5.931 1.945 1.250 0.0166 -0.0010 0.0128
H -4.083 -0.701 2.230 -0.0018 0.0149 0.0067
H -0.687 -4.012 -2.560 0.0123 0.0057 0.0017
H -1.124 -3.910 -7.208 0.0116 0.0057 0.0087